## Calculated isomers (gas phase, 298.15 K)

### C8H14O2 (±0.2 kcal/mol)

isomer: ΔH relative to the lowest isomer listed (kcal/mol)
COC(=O)[C@@H]1CCC[C@@H]1C: 0.7
COC(=O)[C@@H]1CCC[C@H]1C: 0.0

### C8H15P (±0.19 kcal/mol)

C=CCC/C=C/P(C)C: 0.0
C=CCC/C=C\P(C)C: 0.5

### C9H14O2S (±0.5 kcal/mol)

C=C[C@@H](O/C=C/[S@@](C)=O)C(=C)C: 28.6
C=C[C@@H](O/C=C\C1CC1)[S@@](C)=O: 38.0
C=C[C@@H](O/C=C/[S@@](C)=O)C1CC1: 37.3
C=C[C@@H](O/C=C\CC(C)=O)SC: 0.0

### C11H13F3O2 (±0.7 kcal/mol)

CCOCOCc1ccc(C(F)(F)F)cc1: 6.2
Cc1ccc(COCOCC(F)(F)F)cc1: 6.3
FC(F)(F)COCOCCc1ccccc1: 5.9
COc1ccc([C@@H](CO)CC(F)(F)F)cc1: 0.0